Geometry and vibrations, computed (isolated molecules, Å, at the energy minimum)

CC(=O)[C@@H]1CN(P(C)C)c2nc(Br)sc2[C@H]1C(=O)O, C11H14BrN2O3PS:

33
C11H14BrN2O3PS
H 1.0052 -3.7676 1.3764
O 3.9122 0.3006 0.9400
H -1.1240 -1.6528 -1.1085
H -2.7568 2.6931 -1.1392
Br 0.5696 5.2462 0.1595
H -4.3404 1.8768 -1.0698
P -2.6254 0.3841 -0.3160
H 4.4803 0.0949 1.6938
S 2.1396 2.5664 0.1513
C -0.3355 -0.9029 -1.0751
C 1.3085 1.0809 -0.1461
H -0.4288 -3.7622 0.3611
C 1.2551 -2.7024 -0.4285
H -3.2163 1.4984 -2.3768
C 2.8598 -0.5353 1.0024
C 0.7585 -1.3106 -0.0777
O 2.7351 -1.3704 1.8585
C 0.6478 3.3904 -0.0403
C -2.6593 1.1769 1.3341
C -0.0176 1.3468 -0.3865
C -3.2852 1.7606 -1.3222
C 1.8986 -0.3002 -0.1420
H -3.7036 1.2695 1.6346
N -0.9457 0.3695 -0.7112
H -2.2004 2.1640 1.3320
O 2.0756 -2.8598 -1.3068
H 2.4719 -0.4797 -1.0568
H 0.1138 -0.8329 -2.0704
N -0.3896 2.6712 -0.3151
H -2.1566 0.5376 2.0589
H 0.9638 -4.7905 -0.0842
C 0.6589 -3.8414 0.3445
H 0.3306 -1.3189 0.9259

Frequencies (harmonic, cm-1): 15, 37, 47, 58, 72, 81, 91, 107, 115, 157, 162, 177, 198, 208, 216, 220, 233, 245, 271, 303, 312, 334, 364, 385, 416, 447, 502, 522, 535, 572, 608, 623, 636, 686, 700, 709, 715, 717, 784, 822, 832, 872, 894, 918, 940, 951, 972, 975, 1010, 1036, 1084, 1119, 1133, 1160, 1171, 1196, 1220, 1249, 1288, 1310, 1311, 1324, 1336, 1369, 1382, 1396, 1404, 1421, 1455, 1464, 1473, 1474, 1476, 1483, 1487, 1500, 1578, 1770, 1813, 3021, 3033, 3035, 3035, 3040, 3074, 3106, 3111, 3119, 3122, 3135, 3149, 3165, 3764
Zero-point energy: 153.8 kcal/mol
Entropy at 298.15 K (vibrations below 60 cm^-1 counted as 60): 630.1 J/(mol K)
Rotational constants (GHz): 0.353, 0.177, 0.128

CC(=O)[C@@]1(NN)CC[C@@H]2CCCCN[C@@H]2N1, C11H22N4O:

38
C11H22N4O
H 1.1732 1.2861 -0.6139
C 0.0684 1.0875 1.2053
H 2.5286 -0.0553 0.6410
C 1.7565 -0.7848 0.8944
H -1.0323 -2.7361 -1.2845
O 2.0077 -0.5141 -2.4434
C 0.7325 -0.1524 1.8273
C 1.0669 -1.2895 -0.3861
H -2.3177 0.5586 -0.7423
H 3.9457 -2.1018 -2.2093
H -3.8189 2.0480 0.3044
C -2.8308 2.4735 0.1094
H -1.9492 0.3902 1.5168
N -0.7096 1.8973 -1.0254
H -1.2229 1.2075 2.8792
H -0.1622 -0.4333 -1.7222
H -1.2797 3.3399 1.3211
N -0.0638 -0.4241 -0.7118
H 2.2537 -1.6314 1.3665
C -2.1446 1.6176 -0.9491
H 0.6412 1.9769 1.4842
H -0.4071 1.9537 -1.9868
N -0.0881 -3.1084 -1.2996
H -2.5887 1.8233 -1.9231
H -0.0439 -0.8881 2.0535
H -2.7066 2.8646 2.2145
C 3.1858 -2.3393 -1.4709
H 3.6192 -2.3810 -0.4730
H -0.1394 -4.1157 -1.2562
H 0.0368 -2.6521 0.6631
C 2.0874 -1.3167 -1.5395
C -2.0344 2.5575 1.4118
C 0.1617 0.9842 -0.3224
H 1.1965 0.1075 2.7793
N 0.6435 -2.6641 -0.1522
H -2.9882 3.4813 -0.2781
C -1.3352 1.2529 1.7925
H 2.7583 -3.3197 -1.6744

Frequencies (harmonic, cm-1): 45, 72, 85, 106, 120, 123, 156, 179, 230, 253, 272, 277, 294, 329, 340, 352, 385, 405, 443, 464, 508, 526, 557, 582, 593, 633, 634, 715, 739, 758, 821, 842, 849, 882, 888, 918, 935, 961, 971, 997, 1012, 1014, 1028, 1041, 1057, 1080, 1104, 1107, 1118, 1133, 1154, 1181, 1196, 1216, 1229, 1249, 1253, 1275, 1278, 1298, 1312, 1321, 1323, 1354, 1363, 1372, 1379, 1389, 1391, 1392, 1400, 1407, 1432, 1463, 1467, 1479, 1486, 1488, 1492, 1499, 1502, 1505, 1514, 1536, 1656, 1770, 3000, 3015, 3023, 3024, 3029, 3030, 3041, 3045, 3056, 3060, 3067, 3083, 3083, 3091, 3102, 3132, 3162, 3446, 3461, 3488, 3557, 3588
Zero-point energy: 215.2 kcal/mol
Entropy at 298.15 K (vibrations below 60 cm^-1 counted as 60): 517.9 J/(mol K)
Rotational constants (GHz): 1.005, 0.347, 0.326